## Electron affinities of radicals, calculated (gas phase, 298.15 K, ±2 kJ/mol)

radical,anion,electron affinity (kJ/mol)
C=NCC[NH],C=NCC[NH-],95
CC(C)c1nc([O])co1,CC(C)c1nc([O-])co1,187
CCc1cccc(NC(=O)[CH]C#N)c1,CCc1cccc(NC(=O)[CH-]C#N)c1,283
CCc1cccc([N]C(=O)CC#N)c1,CCc1cccc([N-]C(=O)CC#N)c1,312
[NH]C(=O)c1cscc1CN,[NH-]C(=O)c1cscc1CN,317